Bond strengths (calculated, gas phase, 298.15 K, ±2 kJ/mol)

**N#CN1CCOC([N+](=O)[O-])C1**

| bond | radicals formed | bond dissociation enthalpy (kJ/mol) |
| --- | --- | --- |
| C-N | N#CN1C[CH]OCC1 + O=[N+][O-] | 243 |
| C-H | N#CN1[CH]C([N+](=O)[O-])OCC1 + hydrogen atom, [H] | 393 |
| C-H | N#CN1CCO[C]([N+](=O)[O-])C1 + hydrogen atom, [H] | 395 |
| C-H | N#CN1[CH]COC([N+](=O)[O-])C1 + hydrogen atom, [H] | 404 |
| C-H | N#CN1C[CH]OC([N+](=O)[O-])C1 + hydrogen atom, [H] | 416 |
| C-N | [C]#N + O=[N+]([O-])C1C[N]CCO1 | 453 |

**CS(=O)(=O)N1CC1Cl**

| bond | radicals formed | bond dissociation enthalpy (kJ/mol) |
| --- | --- | --- |
| N-S | C[S](=O)=O + ClC1C[N]1 | 291 |
| C-S | methyl radical, [CH3] + O=[S](=O)N1CC1Cl | 331 |
| C-Cl | CS(=O)(=O)N1[CH]C1 + chlorine atom, [Cl] | 372 |
| C-H | [CH2]S(=O)(=O)N1CC1Cl + hydrogen atom, [H] | 439 |
| C-H | CS(=O)(=O)N1C[C]1Cl + hydrogen atom, [H] | 443 |
| C-H | CS(=O)(=O)N1[CH]C1Cl + hydrogen atom, [H] | 445 |

**COCC(C(=O)O)C(=O)NCC#N**

| bond | radicals formed | bond dissociation enthalpy (kJ/mol) |
| --- | --- | --- |
| C-C | [CH2]OC + N#CCNC(=O)[CH]C(=O)O | 333 |
| C-C | COC[CH]C(=O)O + N#CCN[C]=O | 353 |
| C-O | methyl radical, [CH3] + N#CCNC(=O)C(C[O])C(=O)O | 355 |
| C-H | COCC(C(=O)O)C(=O)N[CH]C#N + hydrogen atom, [H] | 358 |
| C-C | COC[CH]C(=O)NCC#N + O=[C]O | 364 |
| C-N | COCC(C([NH])=O)C(=O)O + [CH2]C#N | 367 |
| C-O | methoxy radical, C[O] + [CH2]C(C(=O)O)C(=O)NCC#N | 367 |
| C-H | COC[C](C(=O)O)C(=O)NCC#N + hydrogen atom, [H] | 375 |
| C-H | [CH2]OCC(C(=O)O)C(=O)NCC#N + hydrogen atom, [H] | 405 |
| C-H | CO[CH]C(C(=O)O)C(=O)NCC#N + hydrogen atom, [H] | 406 |
| C-N | COCC([C]=O)C(=O)O + N#CC[NH] | 429 |
| C-C | [CH2]NC(=O)C(COC)C(=O)O + [C]#N | 457 |
| N-H | COCC(C(=O)O)C(=O)[N]CC#N + hydrogen atom, [H] | 462 |
| C-O | COCC([C]=O)C(=O)NCC#N + hydroxyl radical, [OH] | 464 |
| O-H | COCC(C([O])=O)C(=O)NCC#N + hydrogen atom, [H] | 466 |